## Hydrolysis of the C(=O)-N bond with O by substituent (calculated, isolated molecules, 298.15 K, from a machine-learned potential, ±0.04 eV)

substituent: molecule; product; reaction enthalpy (eV)
- 4-(trifluoromethyl)phenyl: C#CCN(C(=O)O)c1ccc(C(F)(F)F)cc1; C#CCNc1ccc(C(F)(F)F)cc1 + O=C(O)O; 0.091
- carboxy: C#CCN(C(=O)O)C(=O)O; C#CCNC(=O)O + O=C(O)O; 0.023
- H: C#CCNC(=O)O; C#CCN + O=C(O)O; 0.306
- dimethylamino: C#CCN(C(=O)O)N(C)C; C#CCNN(C)C + O=C(O)O; 0.278
- cyanomethyl: C#CCN(CC#N)C(=O)O; C#CCNCC#N + O=C(O)O; 0.269
- tert-butyl: C#CCN(C(=O)O)C(C)(C)C; C#CCNC(C)(C)C + O=C(O)O; 0.235